Calculated enthalpies of isomers (isolated molecules, 298.15 K)

C10H10ClN (±0.5 kcal/mol)

isomer,relative enthalpy (kcal/mol)
N#C[C@H](Cl)CCc1ccccc1,0.0
C#C[C@H](Cl)CCc1ccncc1,37.3

C7H10N2O (±0.2 kcal/mol)

isomer,relative enthalpy (kcal/mol)
NC[C@H]1N[C@@H]1c1ccco1,0.0
NC[C@H]1N[C@H]1c1ccco1,2.7

C12H15FO (±0.2 kcal/mol)

isomer,relative enthalpy (kcal/mol)
FC[C@H]1CC[C@@H](Oc2ccccc2)C1,0.0
FC[C@H]1CC[C@H](Oc2ccccc2)C1,0.3

C11H16O2 (±0.2 kcal/mol)

isomer,relative enthalpy (kcal/mol)
CC(=O)C[C@H]1C=CCC[C@@H]1C(C)=O,0.0
CC(=O)C[C@H]1C=CCC[C@H]1C(C)=O,0.0

C9H11ClO (±0.5 kcal/mol)

isomer,relative enthalpy (kcal/mol)
ClCCCOc1ccccc1,0.0
C=C[C@H](Cl)CCc1ccco1,18.7
C#C[C@H](C=C)OC/C=C/CCl,76.8

C11H20OS (±0.2 kcal/mol)

isomer,relative enthalpy (kcal/mol)
CO[C@H]1CC[C@@H]2[C@H]1CCC[C@@H]2SC,0.0
CO[C@H]1CC[C@H]2[C@@H]1CCC[C@@H]2SC,0.1
CO[C@H]1CC[C@H]2[C@H]1CCC[C@H]2SC,0.4
CO[C@H]1CC[C@@H]2[C@H]1CCC[C@H]2SC,0.6

C8H13BFNO4S (±0.3 kcal/mol)

isomer,relative enthalpy (kcal/mol)
NC(=O)[C@H]1CS[C@H]2O[C@@H](B(O)O)C[C@@]2(F)C1,0.0
NC(=O)[C@H]1CS[C@H]2O[C@H](B(O)O)C[C@@]2(F)C1,0.2
NC(=O)[C@H]1CS[C@H]2O[C@@H](B(O)O)C[C@]2(F)C1,0.5
NC(=O)[C@H]1CS[C@H]2O[C@H](B(O)O)C[C@]2(F)C1,4.9

C11H19N3O3Si (±0.8 kcal/mol)

isomer,relative enthalpy (kcal/mol)
CC(=O)N[C@H]([C@H](/C=N/O)c1ncco1)[Si](C)(C)C,0.0
CNC[Si@](C)(c1cc(C(C)=O)c[nH]1)[C@H](C)[N+](=O)[O-],31.8
C#C[C@H](CNN[Si](C)(C)C)Oc1ocnc1OC,54.8